Calculated positions (Å) and forces (eV/Å, ±0.009), one bond to hydrogen stretched or pressed. Atoms in the order of the SMILES, hydrogens last

molecule                      bond    relaxed length (Å)  length (Å)  force on H, away from its neighbour (eV/Å)  energy above the relaxed shape (eV)
O=[N+]([O-])[C@H](O)/C=C/F    C6–H11  1.079               1.405       -4.880                                      1.062
C/C(=C/F)S(C)(=O)=O           C1–H11  1.088               1.306       -3.985                                      0.532
COc1ccc([C@H]2N[C@@H]2CO)cc1  C7–H19  1.084               0.954       6.530                                       0.372

# O=[N+]([O-])[C@H](O)/C=C/F

atom x y z Fx Fy Fz
O1 1.020 1.320 -1.893 0.017 -0.050 -0.014
N2 0.732 0.202 -1.520 0.008 0.073 -0.024
O3 0.377 -0.729 -2.225 -0.006 -0.017 0.006
C4 0.772 -0.050 -0.008 0.089 0.250 -0.102
O5 0.791 -1.407 0.220 -0.037 0.033 0.043
C6 -0.400 0.675 0.574 -0.294 4.171 -0.692
C7 -1.295 0.030 1.308 -0.119 0.408 -0.010
F8 -2.335 0.671 1.845 -0.020 -0.051 0.023
H9 1.714 0.395 0.304 -0.002 -0.005 0.013
H10 0.372 -1.822 -0.547 -0.020 -0.006 -0.028
H11 -0.505 2.057 0.345 0.342 -4.801 0.805
H12 -1.268 -1.021 1.544 0.041 -0.006 -0.019

# C/C(=C/F)S(C)(=O)=O

atom x y z Fx Fy Fz
C1 0.515 -1.910 -0.310 3.016 -1.321 0.806
C2 0.381 -0.559 0.320 0.192 -0.104 0.049
C3 1.341 -0.027 1.068 0.019 0.044 0.038
F4 1.231 1.176 1.639 -0.012 -0.006 -0.008
S5 -1.159 0.292 0.071 -0.006 -0.014 -0.053
C6 -0.700 1.829 -0.664 0.024 -0.020 0.003
O7 -1.752 0.561 1.343 -0.009 0.002 0.027
O8 -1.871 -0.469 -0.913 0.011 -0.004 0.011
H9 -0.276 -2.572 0.034 0.151 -0.100 0.071
H10 0.431 -1.841 -1.393 0.180 -0.071 0.023
H11 1.671 -2.434 -0.001 -3.530 1.588 -0.948
H12 2.288 -0.503 1.278 -0.017 -0.007 -0.017
H13 -0.186 1.633 -1.601 0.001 0.000 0.002
H14 -1.638 2.349 -0.847 -0.022 0.009 -0.003
H15 -0.081 2.388 0.029 0.002 0.004 0.000

# COc1ccc([C@H]2N[C@@H]2CO)cc1

atom x y z Fx Fy Fz
C1 0.443 -2.400 -3.980 0.003 -0.022 0.027
O2 1.100 -1.224 -3.549 0.005 0.008 0.003
C3 0.834 -0.798 -2.286 0.012 -0.005 -0.017
C4 -0.042 -1.429 -1.409 -0.004 -0.021 -0.012
C5 -0.241 -0.893 -0.137 -0.018 -0.004 0.014
C6 0.419 0.256 0.278 -0.039 0.026 -0.060
C7 0.216 0.821 1.640 -4.473 1.251 -4.270
N8 -0.286 2.209 1.771 -0.062 0.046 -0.002
C9 -1.145 1.072 2.149 -0.020 0.049 -0.046
C10 -1.464 1.019 3.622 0.013 -0.048 -0.026
O11 -0.392 1.501 4.398 0.016 -0.006 -0.006
C12 1.302 0.872 -0.616 -0.008 -0.034 0.002
C13 1.508 0.358 -1.883 0.004 0.015 -0.001
H14 0.711 -3.253 -3.354 -0.003 0.012 -0.005
H15 0.781 -2.576 -4.994 0.004 0.001 -0.017
H16 -0.640 -2.272 -3.973 -0.010 0.004 -0.003
H17 -0.572 -2.323 -1.696 0.002 0.007 0.000
H18 -0.925 -1.387 0.540 0.002 0.002 -0.009
H19 0.889 0.623 2.286 4.617 -1.335 4.420
H20 -0.553 2.552 0.856 -0.015 0.002 0.002
H21 -1.964 0.830 1.482 -0.016 0.010 -0.008
H22 -1.654 -0.009 3.931 -0.001 0.011 0.006
H23 -2.373 1.602 3.806 -0.014 0.013 0.009
H24 -0.062 2.276 3.926 0.003 0.013 -0.003
H25 1.830 1.766 -0.311 0.002 0.013 0.000
H26 2.184 0.832 -2.580 0.001 -0.006 0.001